## Vibrations (computed, gas phase, harmonic)

### O=S(=O)(O)OCc1ccco1, C5H6O5S

Vibrational wavenumbers, cm⁻¹: 43, 56, 118, 154, 232, 308, 345, 396, 427, 507, 538, 564, 586, 607, 639, 748, 761, 792, 841, 890, 892, 898, 933, 990, 1020, 1038, 1104, 1179, 1233, 1249, 1254, 1257, 1314, 1398, 1423, 1475, 1494, 1552, 1653, 3097, 3165, 3264, 3274, 3295, 3672
Zero-point energy: 315 kJ/mol
Entropy at 298.15 K (vibrations below 60 cm^-1 counted as 60): 408.8 J/(mol K)
Rotational constants (GHz): 2.546, 0.630, 0.580

### O=S(=O)(O)OCc1cccs1, C5H6O4S2

Vibrational wavenumbers, cm⁻¹: 52, 69, 76, 159, 205, 290, 329, 368, 408, 458, 498, 535, 558, 572, 587, 658, 708, 730, 763, 790, 866, 876, 886, 929, 990, 1002, 1066, 1101, 1200, 1205, 1230, 1256, 1311, 1390, 1404, 1469, 1476, 1498, 1570, 3099, 3162, 3214, 3230, 3256, 3698
Zero-point energy: 306 kJ/mol
Entropy at 298.15 K (vibrations below 60 cm^-1 counted as 60): 420.4 J/(mol K)
Rotational constants (GHz): 1.950, 0.573, 0.546

### COS(=O)(=O)OCBr, C2H5BrO4S

Vibrational wavenumbers, cm⁻¹: 35, 73, 103, 145, 230, 276, 282, 409, 446, 522, 566, 603, 645, 758, 835, 953, 1044, 1071, 1188, 1208, 1239, 1280, 1334, 1459, 1480, 1496, 1502, 1511, 3074, 3131, 3169, 3196, 3220
Zero-point energy: 230 kJ/mol
Entropy at 298.15 K (vibrations below 60 cm^-1 counted as 60): 402.1 J/(mol K)
Rotational constants (GHz): 2.381, 0.740, 0.650